Computed conformers (isolated molecules, atoms numbered as in the SMILES, hydrogens last, ±0.4 kJ/mol)

CN(C)/C=C/C=C/[Si](C)(C)C

conformer,shape,relative energy (kJ/mol)
1,C1-N2-C4-C5 9°; C4-C5-C6-C7 -179°; C6-C7-Si8-C9 121°,0.00
2,C1-N2-C4-C5 -149°; C4-C5-C6-C7 -179°; C6-C7-Si8-C9 171°,4.59
3,C1-N2-C4-C5 -147°; C4-C5-C6-C7 27°; C6-C7-Si8-C9 118°,11.84
4,C1-N2-C4-C5 7°; C4-C5-C6-C7 -25°; C6-C7-Si8-C9 -66°,16.59

CN(C)/C=C/C=C/c1ccc(C#N)cc1

conformer,shape,relative energy (kJ/mol)
1,C1-N2-C4-C5 -151°; C4-C5-C6-C7 180°; C6-C7-C8-C9 -178°,0.00
2,C1-N2-C4-C5 6°; C4-C5-C6-C7 -29°; C6-C7-C8-C9 -14°,12.26

CN(C)/C=C/C=C\c1ccc(C#N)cc1

conformer,shape,relative energy (kJ/mol)
1,C1-N2-C4-C5 8°; C4-C5-C6-C7 179°; C6-C7-C8-C9 -37°,0.00
2,C1-N2-C4-C5 -153°; C4-C5-C6-C7 178°; C6-C7-C8-C9 -37°,0.02
3,C1-N2-C4-C5 8°; C4-C5-C6-C7 -35°; C6-C7-C8-C9 143°,15.47

CN(C)/C=C\C=C/c1ccc(C#N)cc1

conformer,shape,relative energy (kJ/mol)
1,C1-N2-C4-C5 -156°; C4-C5-C6-C7 -172°; C6-C7-C8-C9 -148°,0.00
2,C1-N2-C4-C5 154°; C4-C5-C6-C7 -174°; C6-C7-C8-C9 36°,2.56
3,C1-N2-C4-C5 -178°; C4-C5-C6-C7 34°; C6-C7-C8-C9 -158°,3.74